## Binding of pairs of molecules, computed (gas phase, best geometry found, against the relaxed molecules far apart, ±0.4 kJ/mol)

{"pair": "C=CCOC with methane (C)", "interaction_energy_kj_per_mol": -7.1}
{"pair": "CO[C@@H](C)N with ethanol (CCO)", "interaction_energy_kj_per_mol": -36.0}
{"pair": "C[P@@H][Si](C)(C)C with fluorobenzene (Fc1ccccc1)", "interaction_energy_kj_per_mol": -15.3}
{"pair": "formate (O=C[O-]) with chloromethane (CCl)", "interaction_energy_kj_per_mol": -52.6}
{"pair": "N[C@@H]1CC1=O with ethylene (C=C)", "interaction_energy_kj_per_mol": -14.7}
{"pair": "O=C(O)N(O)[SiH3] with uracil (O=c1cc[nH]c(=O)[nH]1)", "interaction_energy_kj_per_mol": -80.1}
{"pair": "C=C[C@@H](F)CC with acetamide (CC(N)=O)", "interaction_energy_kj_per_mol": -26.8}
{"pair": "acetaldehyde (CC=O) with 2-pyridone (O=c1cccc[nH]1)", "interaction_energy_kj_per_mol": -42.9}
{"pair": "nitrogen (N#N) with acrolein (C=CC=O)", "interaction_energy_kj_per_mol": -4.8}
{"pair": "C[S@@](=O)/C=N/O with dimethyl ether (COC)", "interaction_energy_kj_per_mol": -38.6}
{"pair": "C=C[C@@H](Br)C=O with methylamine (CN)", "interaction_energy_kj_per_mol": -23.0}
{"pair": "CS(=O)(=O)O with N-methylacetamide (CNC(C)=O)", "interaction_energy_kj_per_mol": -33.1}